## Computed heats of reaction (gas phase, 298.15 K, ±3 kJ/mol)

reaction	type	reaction enthalpy (kJ/mol)	ΔG (kJ/mol)
ammonia, N + O=C(O)c1ncc(S)cn1 = NC(=O)c1ncc(S)cn1 + water, O	reverse of the hydrolysis of the C(=O)-N bond	-16	-19
Cc1ncc(S)cn1 + formamide, NC=O = NC(=O)c1ncc(S)cn1 + methane, C	reverse of the exchange of groups with methane	-20	-6
chloromethane, CCl + Cc1cccc(N(C)C)c1 = CN(C)c1cccc(CCl)c1 + methane, C	reverse of the exchange of groups with methane	-15	-7
CN(C)c1ccc([N+](=O)[O-])c(CCl)c1 + water, O = CN(C)c1cccc(CCl)c1 + nitric acid, O[N+](=O)[O-]	reverse of the nitration of the aromatic ring with nitric acid	122	116
formaldehyde, C=O + CCNC(=O)NC = CNC(=O)NCC=O + methane, C	reverse of the exchange of groups with methane	-46	-41
CNC(=O)NCC(=O)O + water, O = CNC(=O)NCC=O + hydrogen peroxide, OO	reverse of the oxidation of the C(=O)-H group with hydrogen peroxide	367	362
C#CCC(=O)c1cccc(C(C)Cl)c1 + hydrogen chloride, Cl = C#CCC(=O)c1cccc(CC)c1 + chlorine, ClCl	reverse of the chlorination of a saturated carbon	126	122
C#CCC(O)(O)c1cccc(CC)c1 = C#CCC(=O)c1cccc(CC)c1 + water, O	reverse of the hydration of the carbonyl group	22	-27